# Reaction enthalpies from bond strengths, computed (gas phase, 298.15 K, bond dissociation enthalpies in kcal/mol, ±0.6 kcal/mol)

C#CC=C(c1ccco1)C1CC1 + chloromethane (CCl) → methane (C) + C#CC=C(c1ccco1)C1CC1Cl
Broken: H-C in C#CC=C(c1ccco1)C1CC1 108.9, C-Cl in chloromethane (CCl) 83.6
Formed: H-C in methane (C) 104.7, C-Cl in C#CC=C(c1ccco1)C1CC1Cl 92.7
ΔH = 192.5 - 197.4 = -4.9 kcal/mol

C1=CC(C2CO2)OOC1 + chlorine (ClCl) → hydrogen chloride (Cl) + ClC1(C2C=CCOO2)CO1
Broken: H-C in C1=CC(C2CO2)OOC1 103.4, Cl-Cl in chlorine (ClCl) 57.8
Formed: H-Cl in hydrogen chloride (Cl) 103.0, C-Cl in ClC1(C2C=CCOO2)CO1 89.0
ΔH = 161.2 - 192.0 = -30.8 kcal/mol

N#Cc1ccc(C2NC2C(F)F)cc1 + chloromethane (CCl) → methane (C) + N#Cc1ccc(C2(Cl)NC2C(F)F)cc1
Broken: H-C in N#Cc1ccc(C2NC2C(F)F)cc1 95.5, C-Cl in chloromethane (CCl) 83.6
Formed: H-C in methane (C) 104.7, C-Cl in N#Cc1ccc(C2(Cl)NC2C(F)F)cc1 78.7
ΔH = 179.1 - 183.4 = -4.3 kcal/mol